# Interaction energies of CS/C=C/C[SiH3] and O=c1cccc[nH]1, S···H (calculated, gas phase, molecules kept rigid in the shapes that they have in contact, zero with the same shapes far apart, machine-learned potential, ±0.1 kcal/mol)

distance (Å): interaction energy (kcal/mol)
- 2.02: -6.0
- 2.22: -10.1
- 2.42: -11.0
- 2.62: -10.5
- 2.82: -9.3
- 3.12: -7.4
- 3.42: -5.8
- 3.92: -3.7
- 4.42: -2.5
- 5.42: -1.2
- 6.42: -0.6
- 8.42: -0.2